Acidities (computed, gas phase, 298.15 K, machine-learned potential, ±0.5 kcal/mol)

O=CCOc1ccccc1:

ion formed: atom, deprotonation enthalpy (kcal/mol)
- O=C[CH-]Oc1ccccc1: C, 354.3

O=c1cc(-c2ccccc2)cc[nH]1:

- O=c1cc(-c2ccccc2)cc[n-]1: N, 344.7

C=Cc1nc(NC(C)=O)co1:

- C=Cc1nc([N-]C(C)=O)co1: N, 346.8
- C=Cc1nc(NC([CH2-])=O)co1: C, 367.0